**Calculated electron affinities of radicals (isolated molecules, 298.15 K, from a machine-learned potential, ±1.9 kJ/mol)**

| radical | anion | electron affinity (kJ/mol) |
| --- | --- | --- |
| [CH2]C(=O)NC1CSC1 | [CH2-]C(=O)NC1CSC1 | 177.0 |